## Bond lengths and angles, calculated (gas phase, atoms numbered as in the SMILES, hydrogens last)

### C(=N\c1cccc2cocc12)/[C@H]1C[C@H]2NCN[C@H]3OCO[C@]23C1

bond: length (Å)
- C1=N2: 1.272
- N2-C3: 1.405
- C3:C4: 1.365
- C4:C5: 1.437
- C5:C6: 1.362
- C6:C7: 1.428
- C7:C8: 1.369
- C8:O9: 1.355
- O9:C10: 1.354
- C10:C11: 1.368
- C1-C12: 1.503
- C12-C13: 1.564
- C13-C14: 1.521
- C14-N15: 1.473
- N15-C16: 1.461
- C16-N17: 1.478
- N17-C18: 1.428
- C18-O19: 1.414
- O19-C20: 1.421
- C20-O21: 1.431
- O21-C22: 1.426
- C22-C23: 1.533
- C11:C3: 1.429
- C23-C12: 1.549
- C11:C7: 1.441
- C22-C14: 1.521
- C22-C18: 1.508

angle: value (degrees)
- N2-C1-C12: 121.2
- C1-N2-C3: 119.2
- N2-C3-C4: 124.2
- N2-C3-C11: 117.4
- C4-C3-C11: 118.3
- C3-C4-C5: 121.3
- C4-C5-C6: 122.2
- C5-C6-C7: 118.1
- C6-C7-C8: 134.4
- C6-C7-C11: 120.0
- C8-C7-C11: 105.6
- C7-C8-O9: 109.9
- C8-O9-C10: 108.6
- O9-C10-C11: 109.3

### C(=N/c1cccc2n[nH]cc12)/Oc1ccnc2ccccc12

bond: length (Å)
- C1=N2: 1.258
- N2-C3: 1.411
- C3:C4: 1.371
- C4:C5: 1.423
- C5:C6: 1.368
- C6:C7: 1.415
- C7:N8: 1.345
- N8:N9: 1.339
- N9:C10: 1.347
- C10:C11: 1.391
- C1-O12: 1.370
- O12-C13: 1.366
- C13:C14: 1.370
- C14:C15: 1.414
- C15:N16: 1.311
- N16:C17: 1.366
- C17:C18: 1.414
- C18:C19: 1.371
- C19:C20: 1.412
- C20:C21: 1.371
- C21:C22: 1.414
- C11:C3: 1.423
- C22:C13: 1.417
- C11:C7: 1.426
- C22:C17: 1.416

angle: value (degrees)
- N2-C1-O12: 124.0
- C1-N2-C3: 121.9
- N2-C3-C4: 118.9
- N2-C3-C11: 123.3
- C4-C3-C11: 117.7
- C3-C4-C5: 121.8
- C4-C5-C6: 122.0
- C5-C6-C7: 117.3
- C6-C7-N8: 127.1
- C6-C7-C11: 121.2
- N8-C7-C11: 111.7
- C7-N8-N9: 103.2
- N8-N9-C10: 115.3
- N9-C10-C11: 105.4

### C(=N\c1cccc2n[nH]cc12)/Oc1ccnc2ccccc12

bond: length (Å)
- C1=N2: 1.259
- N2-C3: 1.406
- C3:C4: 1.372
- C4:C5: 1.427
- C5:C6: 1.368
- C6:C7: 1.418
- C7:N8: 1.345
- N8:N9: 1.342
- N9:C10: 1.347
- C10:C11: 1.389
- C1-O12: 1.354
- O12-C13: 1.388
- C13:C14: 1.362
- C14:C15: 1.413
- C15:N16: 1.312
- N16:C17: 1.364
- C17:C18: 1.416
- C18:C19: 1.370
- C19:C20: 1.414
- C20:C21: 1.371
- C21:C22: 1.415
- C11:C3: 1.418
- C22:C13: 1.414
- C11:C7: 1.423
- C22:C17: 1.417

angle: value (degrees)
- N2-C1-O12: 122.5
- C1-N2-C3: 118.2
- N2-C3-C4: 124.6
- N2-C3-C11: 117.6
- C4-C3-C11: 117.8
- C3-C4-C5: 121.1
- C4-C5-C6: 122.4
- C5-C6-C7: 117.3
- C6-C7-N8: 127.9
- C6-C7-C11: 120.6
- N8-C7-C11: 111.4
- C7-N8-N9: 103.2
- N8-N9-C10: 115.4
- N9-C10-C11: 105.0